Computed electron affinities of radicals (gas phase, 298.15 K, ±0.5 kcal/mol)

| radical | anion | electron affinity (kcal/mol) |
| --- | --- | --- |
| C=CC(C)CCC[NH] | C=CC(C)CCC[NH-] | 18.7 |
| C=CCCC(C)[NH] | C=CCCC(C)[NH-] | 23.2 |
| C=CCC[C](C)C(C)=O | C=CCC[C-](C)C(C)=O | 34.9 |
| C=CC(C)C[CH]C(N)=O | C=CC(C)C[CH-]C(N)=O | 35.0 |
| C=CCC[C](C)C=O | C=CCC[C-](C)C=O | 37.1 |
| [CH2]C(=O)NC(C)CCC=C | C=CCCC(C)NC([CH2-])=O | 37.3 |
| [CH2]C(=O)C(C)CCC=C | C=CCCC(C)C([CH2-])=O | 46.0 |
| C=CC(C)CC[S] | C=CC(C)CC[S-] | 48.7 |
| C=CCCC(C)[N]C(C)=O | C=CCCC(C)[N-]C(C)=O | 64.5 |
| C=CC(C)CCC([NH])=O | C=CC(C)CCC([NH-])=O | 67.0 |